Computed reaction enthalpies from bond strengths (gas phase, 298.15 K, bond dissociation enthalpies in kcal/mol, ±0.6 kcal/mol)

C=Cc1cc(N(C)C)nc([N+](=O)[O-])n1 + CCl (chloromethane) → C (methane) + C=Cc1nc([N+](=O)[O-])nc(N(C)C)c1Cl
Broken: H-C in C=Cc1cc(N(C)C)nc([N+](=O)[O-])n1 113.6, C-Cl in CCl (chloromethane) 83.6
Formed: H-C in C (methane) 104.7, C-Cl in C=Cc1nc([N+](=O)[O-])nc(N(C)C)c1Cl 90.0
ΔH = 197.2 - 194.7 = 2.5 kcal/mol

C=Cc1cc(N)nc(C(=O)OC)n1 + O (water) → C=Cc1cc(N)nc(C(=O)O)n1 + CO (methanol)
Broken: C-O in C=Cc1cc(N)nc(C(=O)OC)n1 98.3, O-H in O (water) 118.6
Formed: C-O in C=Cc1cc(N)nc(C(=O)O)n1 110.2, O-H in CO (methanol) 104.7
ΔH = 216.9 - 214.9 = 2.0 kcal/mol